Enthalpies of isomers of C11H11FO4S, computed (gas phase, 298.15 K, from a machine-learned potential, ±1.1 kJ/mol):

isomer: ΔH relative to the lowest isomer listed (kJ/mol)
- CS(=O)(=O)/C=C/C(=O)OCc1ccc(F)cc1: 0.0
- CS(=O)(=O)/C=C\C(=O)OCc1ccc(F)cc1: 12.2